Bond dissociation enthalpies, calculated (gas phase, 298.15 K, machine-learned potential, ±0.019 eV)

**O=C(O)CB(O)O**

bond: radicals formed | bond dissociation enthalpy (eV)
C-O: O=[C]CB(O)O + [OH] (hydroxyl radical) | 4.806
C-C: O=[C]O + [CH2]B(O)O | 4.055
C-B: [CH2]C(=O)O + O[B]O | 4.550
B-O: O=C(O)C[B]O + [OH] (hydroxyl radical) | 6.626
O-H: [O]C(=O)CB(O)O + [H] (hydrogen atom) | 4.811
C-H: O=C(O)[CH]B(O)O + [H] (hydrogen atom) | 4.184
O-H: [O]B(O)CC(=O)O + [H] (hydrogen atom) | 5.072

**O=C(O)CC(=O)CF**

C-O: O=[C]CC(=O)CF + [OH] (hydroxyl radical) | 4.743
C-C: O=[C]O + [CH2]C(=O)CF | 3.664
C-C: [CH2]C(=O)O + O=[C]CF | 3.466
C-C: O=[C]CC(=O)O + [CH2]F | 3.675
C-F: [CH2]C(=O)CC(=O)O + [F] (fluorine atom) | 4.535
O-H: [O]C(=O)CC(=O)CF + [H] (hydrogen atom) | 4.826
C-H: O=C(O)[CH]C(=O)CF + [H] (hydrogen atom) | 4.011
C-H: O=C(O)CC(=O)[CH]F + [H] (hydrogen atom) | 3.963

**O=C(O)CC(=O)F**

C-O: O=[C]CC(=O)F + [OH] (hydroxyl radical) | 4.748
C-C: O=[C]O + [CH2]C(=O)F | 3.663
C-C: [CH2]C(=O)O + O=[C]F | 3.828
C-F: O=[C]CC(=O)O + [F] (fluorine atom) | 5.215
O-H: [O]C(=O)CC(=O)F + [H] (hydrogen atom) | 4.840
C-H: O=C(O)[CH]C(=O)F + [H] (hydrogen atom) | 4.095

**O=C(O)C[SiH3]**

C-O: O=[C]C[SiH3] + [OH] (hydroxyl radical) | 4.682
C-C: O=[C]O + [CH2][SiH3] | 3.933
C-Si: [CH2]C(=O)O + [SiH3] | 3.595
O-H: [O]C(=O)C[SiH3] + [H] (hydrogen atom) | 4.697
C-H: O=C(O)[CH][SiH3] + [H] (hydrogen atom) | 4.143
Si-H: O=C(O)C[SiH2] + [H] (hydrogen atom) | 4.000

**O=C(S)CBr**

C-S: O=[C]CBr + [SH] (sulfanyl radical) | 3.144
C-C: O=[C]S + [CH2]Br | 3.351
C-Br: [CH2]C(=O)S + [Br] (bromine atom) | 2.694
S-H: O=C([S])CBr + [H] (hydrogen atom) | 3.769
C-H: O=C(S)[CH]Br + [H] (hydrogen atom) | 4.028

**O=C(S)CC(F)F**

C-S: O=[C]CC(F)F + [SH] (sulfanyl radical) | 3.251
C-C: O=[C]S + [CH2]C(F)F | 3.524
C-C: [CH2]C(=O)S + F[CH]F | 3.847
C-F: O=C(S)C[CH]F + [F] (fluorine atom) | 5.240
S-H: O=C([S])CC(F)F + [H] (hydrogen atom) | 3.867
C-H: O=C(S)[CH]C(F)F + [H] (hydrogen atom) | 4.211
C-H: O=C(S)C[C](F)F + [H] (hydrogen atom) | 4.449

**O=C(S)CC1CO1**

C-S: O=[C]CC1CO1 + [SH] (sulfanyl radical) | 3.235
C-C: O=[C]S + [CH2]C1CO1 | 3.392
C-C: [CH2]C(=O)S + [CH]1CO1 | 3.927
S-H: O=C([S])CC1CO1 + [H] (hydrogen atom) | 3.859
C-H: O=C(S)[CH]C1CO1 + [H] (hydrogen atom) | 3.969
C-H: O=C(S)C[C]1CO1 + [H] (hydrogen atom) | 4.451
C-H: O=C(S)CC1[CH]O1 + [H] (hydrogen atom) | 4.508

**O=C(S)Cc1cccs1**

C-S: O=[C]Cc1cccs1 + [SH] (sulfanyl radical) | 3.229
C-C: O=[C]S + [CH2]c1cccs1 | 2.832
C-C: [CH2]C(=O)S + [c]1cccs1 | 4.417
S-H: O=C([S])Cc1cccs1 + [H] (hydrogen atom) | 3.751
C-H: O=C(S)[CH]c1cccs1 + [H] (hydrogen atom) | 3.440
C-H: O=C(S)Cc1[c]ccs1 + [H] (hydrogen atom) | 5.011
C-H: O=C(S)Cc1c[c]cs1 + [H] (hydrogen atom) | 5.024
C-H: O=C(S)Cc1cc[c]s1 + [H] (hydrogen atom) | 5.110